Bonds broken and formed (computed, gas phase, 298.15 K, bond dissociation enthalpies in kcal/mol, ±0.6 kcal/mol)

C(#Cc1ccns1)c1nc[nH]n1 + ClCl → Clc1cnsc1C#Cc1nc[nH]n1 + Cl; broken C-H in C(#Cc1ccns1)c1nc[nH]n1 117.6, Cl-Cl in ClCl 57.8; formed C-Cl in Clc1cnsc1C#Cc1nc[nH]n1 98.1, H-Cl in Cl 103.0; ΔH 175.4 - 201.1 = -25.7 kcal/mol